Vibrations, calculated (isolated molecules, harmonic):

N#CC/C=C\c1cccc(S)c1, C10H9NS:

Harmonic vibrations (cm^-1): 40, 43, 103, 118, 154, 193, 209, 260, 314, 369, 403, 425, 451, 465, 509, 599, 663, 692, 710, 752, 808, 884, 907, 914, 922, 946, 964, 991, 994, 1014, 1045, 1109, 1136, 1189, 1213, 1235, 1275, 1307, 1330, 1347, 1432, 1454, 1474, 1514, 1616, 1639, 1696, 2293, 2712, 3063, 3112, 3157, 3181, 3185, 3186, 3189, 3205
Zero-point energy: 419 kJ/mol
Entropy at 298.15 K (vibrations below 60 cm^-1 counted as 60): 446.3 J/(mol K)
Rotational constants (GHz): 1.056, 0.620, 0.407

N#Cc1cccc(/C=C\CC(N)=O)c1, C11H10N2O:

Harmonic vibrations (cm^-1): 25, 42, 74, 109, 123, 144, 164, 178, 225, 288, 390, 403, 443, 461, 466, 493, 540, 559, 578, 615, 674, 707, 734, 749, 764, 828, 900, 908, 924, 952, 966, 994, 1013, 1027, 1036, 1105, 1123, 1169, 1197, 1200, 1254, 1272, 1299, 1325, 1354, 1386, 1430, 1463, 1494, 1522, 1626, 1630, 1646, 1696, 1764, 2279, 3051, 3131, 3149, 3169, 3183, 3191, 3199, 3214, 3609, 3752
Zero-point energy: 493 kJ/mol
Entropy at 298.15 K (vibrations below 60 cm^-1 counted as 60): 476.1 J/(mol K)
Rotational constants (GHz): 2.059, 0.306, 0.274

N#Cc1cccc(/C=C\CCN)c1, C11H12N2:

Harmonic vibrations (cm^-1): 34, 84, 100, 115, 141, 167, 190, 265, 280, 316, 389, 410, 449, 463, 466, 534, 556, 606, 676, 710, 754, 761, 824, 846, 888, 900, 912, 929, 963, 991, 1006, 1014, 1031, 1103, 1117, 1124, 1166, 1175, 1199, 1221, 1257, 1282, 1325, 1342, 1353, 1358, 1425, 1432, 1464, 1494, 1520, 1522, 1626, 1646, 1654, 1697, 2280, 2982, 3039, 3084, 3112, 3133, 3156, 3183, 3191, 3198, 3213, 3495, 3584
Zero-point energy: 544 kJ/mol
Entropy at 298.15 K (vibrations below 60 cm^-1 counted as 60): 454.4 J/(mol K)
Rotational constants (GHz): 2.089, 0.375, 0.335

N#Cc1cccc(/C=C\CCl)c1, C10H8ClN:

Harmonic vibrations (cm^-1): 32, 64, 111, 133, 147, 190, 258, 324, 387, 418, 457, 463, 507, 553, 599, 666, 696, 716, 755, 798, 824, 903, 925, 942, 956, 998, 1011, 1016, 1050, 1118, 1168, 1191, 1195, 1254, 1273, 1291, 1322, 1348, 1425, 1461, 1502, 1521, 1625, 1647, 1695, 2281, 3101, 3156, 3164, 3185, 3190, 3193, 3203, 3216
Zero-point energy: 398 kJ/mol
Entropy at 298.15 K (vibrations below 60 cm^-1 counted as 60): 433.9 J/(mol K)
Rotational constants (GHz): 2.273, 0.361, 0.322

N#Cc1cccc(/C=C/CN)c1, C10H10N2:

Harmonic vibrations (cm^-1): 20, 82, 89, 116, 143, 171, 260, 275, 327, 362, 385, 448, 466, 504, 559, 612, 639, 696, 750, 801, 826, 859, 908, 924, 934, 956, 992, 1003, 1015, 1057, 1113, 1147, 1170, 1181, 1194, 1254, 1287, 1313, 1324, 1350, 1358, 1420, 1458, 1511, 1524, 1628, 1647, 1659, 1710, 2281, 2995, 3057, 3141, 3164, 3192, 3192, 3205, 3216, 3506, 3595
Zero-point energy: 466 kJ/mol
Entropy at 298.15 K (vibrations below 60 cm^-1 counted as 60): 440.9 J/(mol K)
Rotational constants (GHz): 2.388, 0.385, 0.340

N#Cc1cccc(/C=C\CN)c1, C10H10N2:

Harmonic vibrations (cm^-1): 40, 100, 122, 139, 148, 202, 237, 265, 356, 392, 428, 462, 467, 532, 555, 624, 674, 710, 750, 768, 828, 859, 897, 922, 946, 963, 998, 1013, 1030, 1068, 1082, 1122, 1166, 1188, 1198, 1255, 1269, 1300, 1325, 1353, 1410, 1439, 1470, 1521, 1532, 1625, 1646, 1655, 1696, 2280, 3008, 3074, 3145, 3166, 3180, 3191, 3197, 3213, 3493, 3580
Zero-point energy: 468 kJ/mol
Entropy at 298.15 K (vibrations below 60 cm^-1 counted as 60): 430.5 J/(mol K)
Rotational constants (GHz): 2.449, 0.472, 0.409